# Calculated conformers (gas phase, atoms numbered as in the SMILES, hydrogens last, from a machine-learned potential, ±0.1 kcal/mol)

## c1ccc(C[C@H]2CNCCO2)cc1

| conformer | shape | ΔE (kcal/mol) |
| --- | --- | --- |
| 1 | C3-C4-C5-C6 -107°; C4-C5-C6-C7 65°; C5 on C6 equatorial | 0.00 |
| 2 | C3-C4-C5-C6 -99°; C4-C5-C6-C7 172°; C5 on C6 equatorial | 0.45 |
| 3 | C3-C4-C5-C6 -72°; C4-C5-C6-C7 -52°; C5 on C6 equatorial | 0.60 |
| 4 | C3-C4-C5-C6 -73°; C4-C5-C6-C7 -53°; C5 on C6 equatorial | 1.35 |
| 5 | C3-C4-C5-C6 -97°; C4-C5-C6-C7 -53°; C5 on C6 axial | 5.32 |

## O=S(=O)(N[C@H]1CCCO1)C1CCCCC1

| conformer | shape | ΔE (kcal/mol) |
| --- | --- | --- |
| 1 | O1-S2-N4-C5 -49°; S2-N4-C5-C6 163°; O1-S2-C10-C11 -62°; S2 on C10 equatorial | 0.00 |
| 2 | O1-S2-N4-C5 -172°; S2-N4-C5-C6 148°; O1-S2-C10-C11 173°; S2 on C10 equatorial | 0.99 |
| 3 | O1-S2-N4-C5 44°; S2-N4-C5-C6 -74°; O1-S2-C10-C11 67°; S2 on C10 equatorial | 1.46 |
| 4 | O1-S2-N4-C5 -166°; S2-N4-C5-C6 143°; O1-S2-C10-C11 55°; S2 on C10 equatorial | 1.70 |
| 5 | O1-S2-N4-C5 -122°; S2-N4-C5-C6 -62°; O1-S2-C10-C11 61°; S2 on C10 equatorial | 3.19 |